**Calculated conformers (gas phase, atoms numbered as in the SMILES, hydrogens last, from a machine-learned potential, ±0.004 eV)**

**C=C[C@@H](OC/C=C/c1ccncc1)C(C)=O**

conformer  shape                                                                                       ΔE (eV)
1          C1-C2-C3-O4 -1°; C2-C3-O4-C5 -164°; C3-O4-C5-C6 -167°; O4-C5-C6-C7 4°; C6-C7-C8-C9 -12°     0.000
2          C1-C2-C3-O4 -11°; C2-C3-O4-C5 -82°; C3-O4-C5-C6 177°; O4-C5-C6-C7 -124°; C6-C7-C8-C9 -2°    0.018
3          C1-C2-C3-O4 -2°; C2-C3-O4-C5 -152°; C3-O4-C5-C6 -61°; O4-C5-C6-C7 -107°; C6-C7-C8-C9 -20°   0.029
4          C1-C2-C3-O4 -2°; C2-C3-O4-C5 -164°; C3-O4-C5-C6 -171°; O4-C5-C6-C7 -121°; C6-C7-C8-C9 15°   0.029
5          C1-C2-C3-O4 132°; C2-C3-O4-C5 -159°; C3-O4-C5-C6 -62°; O4-C5-C6-C7 117°; C6-C7-C8-C9 -157°  0.038

**OC[C@@H]1CN[C@](C#CC2CCCCC2)(O[C@@H]2CCCCCN2)C1**

conformer  shape                                                                                         ΔE (eV)
1          H24-O1-C2-C3 179°; O1-C2-C3-C4 -66°; N5-C6-O15-C16 73°; C6-O15-C16-C17 -141°; C8 on C9 axial  0.000
2          H24-O1-C2-C3 -65°; O1-C2-C3-C4 -64°; N5-C6-O15-C16 73°; C6-O15-C16-C17 -138°; C8 on C9 axial  0.104
3          H24-O1-C2-C3 -63°; O1-C2-C3-C4 -63°; N5-C6-O15-C16 80°; C6-O15-C16-C17 -76°; C8 on C9 axial   0.114
4          H24-O1-C2-C3 59°; O1-C2-C3-C4 175°; N5-C6-O15-C16 81°; C6-O15-C16-C17 -77°; C8 on C9 axial    0.138
5          H24-O1-C2-C3 179°; O1-C2-C3-C4 -66°; N5-C6-O15-C16 83°; C6-O15-C16-C17 -73°; C8 on C9 axial   0.174

**CC(=O)c1cc2cccc(N)c2[nH]1**

conformer  shape                                   ΔE (eV)
1          C1-C2-C4-C5 -1°; C9-C10-N11-H21 136°    0.000
2          C1-C2-C4-C5 0°; C9-C10-N11-H21 62°      0.101
3          C1-C2-C4-C5 180°; C9-C10-N11-H21 -129°  0.189

**O=C(Nc1c[nH]nn1)OC(=O)c1ccncc1F**

conformer  shape                                                                                                                       ΔE (eV)
1          O1-C2-N3-C4 0°; C2-N3-C4-C5 0°; O1-C2-O9-C10 177°; C2-O9-C10-O11 -2°; O9-C10-C12-C13 161°; hydrogen bond N3-H···O11 1.87 Å  0.000
2          O1-C2-N3-C4 -1°; C2-N3-C4-C5 0°; O1-C2-O9-C10 -14°; C2-O9-C10-O11 138°; O9-C10-C12-C13 159°                                 0.019
3          O1-C2-N3-C4 -3°; C2-N3-C4-C5 4°; O1-C2-O9-C10 -49°; C2-O9-C10-O11 -20°; O9-C10-C12-C13 175°                                 0.022
4          O1-C2-N3-C4 -4°; C2-N3-C4-C5 4°; O1-C2-O9-C10 -12°; C2-O9-C10-O11 130°; O9-C10-C12-C13 -32°                                 0.105

**Nc1ccc(/C=C/C=C/OC(F)(F)F)cc1**

conformer  shape                                                                                            ΔE (eV)
1          H17-N1-C2-C3 27°; C4-C5-C6-C7 -3°; C6-C7-C8-C9 180°; C8-C9-O10-C11 158°; C9-O10-C11-F12 60°      0.000
2          H17-N1-C2-C3 157°; C4-C5-C6-C7 -178°; C6-C7-C8-C9 180°; C8-C9-O10-C11 0°; C9-O10-C11-F12 -61°    0.054
3          H17-N1-C2-C3 -156°; C4-C5-C6-C7 -166°; C6-C7-C8-C9 35°; C8-C9-O10-C11 -159°; C9-O10-C11-F12 58°  0.121
4          H17-N1-C2-C3 -157°; C4-C5-C6-C7 167°; C6-C7-C8-C9 -37°; C8-C9-O10-C11 163°; C9-O10-C11-F12 61°   0.121

**Nc1ccc(/C=C/C=C\OC(F)(F)F)cc1**

conformer  shape                                                                                             ΔE (eV)
1          H17-N1-C2-C3 157°; C4-C5-C6-C7 -3°; C6-C7-C8-C9 -180°; C8-C9-O10-C11 -173°; C9-O10-C11-F12 -179°  0.000
2          H17-N1-C2-C3 -26°; C4-C5-C6-C7 5°; C6-C7-C8-C9 -179°; C8-C9-O10-C11 -163°; C9-O10-C11-F12 60°     0.002
3          H17-N1-C2-C3 27°; C4-C5-C6-C7 -2°; C6-C7-C8-C9 2°; C8-C9-O10-C11 175°; C9-O10-C11-F12 179°        0.124
4          H17-N1-C2-C3 -157°; C4-C5-C6-C7 -3°; C6-C7-C8-C9 -180°; C8-C9-O10-C11 -3°; C9-O10-C11-F12 63°     0.223